# Conformers, calculated (isolated molecules, atoms numbered as in the SMILES, hydrogens last, ±0.004 eV)

## C=C[C@H](O/C=C/C(N)=O)OC(F)(F)F

conformer,shape,relative energy (eV)
1,C1-C2-C3-O4 -16°; C2-C3-O4-C5 -64°; C3-O4-C5-C6 -179°; C5-C6-C7-N8 -177°; C6-C7-N8-H21 14°,0.000
2,C1-C2-C3-O4 -124°; C2-C3-O4-C5 165°; C3-O4-C5-C6 4°; C5-C6-C7-N8 -178°; C6-C7-N8-H21 14°,0.008
3,C1-C2-C3-O4 -126°; C2-C3-O4-C5 170°; C3-O4-C5-C6 176°; C5-C6-C7-N8 179°; C6-C7-N8-H21 180°,0.009
4,C1-C2-C3-O4 -10°; C2-C3-O4-C5 167°; C3-O4-C5-C6 172°; C5-C6-C7-N8 178°; C6-C7-N8-H21 -10°,0.021

## C=C[C@H](O/C=C\C(N)=O)OC(F)(F)F

conformer,shape,relative energy (eV)
1,C1-C2-C3-O4 133°; C2-C3-O4-C5 -58°; C3-O4-C5-C6 -176°; C5-C6-C7-N8 -1°; C6-C7-N8-H21 9°,0.000
2,C1-C2-C3-O4 -16°; C2-C3-O4-C5 -65°; C3-O4-C5-C6 172°; C5-C6-C7-N8 2°; C6-C7-N8-H21 10°,0.012
3,C1-C2-C3-O4 -124°; C2-C3-O4-C5 171°; C3-O4-C5-C6 -176°; C5-C6-C7-N8 1°; C6-C7-N8-H21 -4°,0.027
4,C1-C2-C3-O4 -14°; C2-C3-O4-C5 165°; C3-O4-C5-C6 166°; C5-C6-C7-N8 -2°; C6-C7-N8-H21 -172°,0.032
5,C1-C2-C3-O4 -116°; C2-C3-O4-C5 82°; C3-O4-C5-C6 -166°; C5-C6-C7-N8 -2°; C6-C7-N8-H21 -5°,0.065

## C=C[C@H](O/C=C\C(N)=O)P(C)C

conformer,shape,relative energy (eV)
1,C1-C2-C3-O4 -129°; C2-C3-O4-C5 71°; C3-O4-C5-C6 -176°; C5-C6-C7-N8 -1°; C6-C7-N8-H19 7°,0.000
2,C1-C2-C3-O4 -129°; C2-C3-O4-C5 71°; C3-O4-C5-C6 177°; C5-C6-C7-N8 -1°; C6-C7-N8-H19 175°,0.021
3,C1-C2-C3-O4 -138°; C2-C3-O4-C5 166°; C3-O4-C5-C6 179°; C5-C6-C7-N8 -2°; C6-C7-N8-H19 173°,0.043
4,C1-C2-C3-O4 -138°; C2-C3-O4-C5 166°; C3-O4-C5-C6 170°; C5-C6-C7-N8 -1°; C6-C7-N8-H19 174°,0.043
5,C1-C2-C3-O4 8°; C2-C3-O4-C5 162°; C3-O4-C5-C6 164°; C5-C6-C7-N8 -4°; C6-C7-N8-H19 176°,0.054

## C=C[C@H](O/C=C/C(N)=O)SC

conformer,shape,relative energy (eV)
1,C1-C2-C3-O4 7°; C2-C3-O4-C5 169°; C3-O4-C5-C6 179°; C5-C6-C7-N8 180°; C6-C7-N8-H18 -175°,0.000
2,C1-C2-C3-O4 -131°; C2-C3-O4-C5 160°; C3-O4-C5-C6 3°; C5-C6-C7-N8 -177°; C6-C7-N8-H18 16°,0.056
3,C1-C2-C3-O4 -139°; C2-C3-O4-C5 80°; C3-O4-C5-C6 -4°; C5-C6-C7-N8 178°; C6-C7-N8-H18 -172°,0.065
4,C1-C2-C3-O4 -120°; C2-C3-O4-C5 78°; C3-O4-C5-C6 -176°; C5-C6-C7-N8 -179°; C6-C7-N8-H18 12°,0.074